Electron affinities of radicals (calculated, isolated molecules, 298.15 K, machine-learned potential, ±0.5 kcal/mol)

radical: anion; electron affinity (kcal/mol)
- COC[N]C(=O)CC(C)C: COC[N-]C(=O)CC(C)C; 66.8
- COCNC(=O)[CH]C(C)C: COCNC(=O)[CH-]C(C)C; 37.4
- [O]CCC=CB(O)O: [O-]CCC=CB(O)O; 49.7
- [O]B(O)C=CCCO: [O-]B(O)C=CCCO; 82.3
- CSC(=O)[CH]C(C)C: CSC(=O)[CH-]C(C)C; 45.4